**Computed conformers (gas phase, atoms numbered as in the SMILES, hydrogens last, from a machine-learned potential, ±0.4 kJ/mol)**

**C#Cc1ccc2nc(S)[nH]c2c1**

conformer,shape,ΔE (kJ/mol)
1,N7-C8-S9-H16 1°,0.00
2,N7-C8-S9-H16 -180°,6.30

**O=C1C[C@@H]1CF**

conformer,shape,ΔE (kJ/mol)
1,C3-C4-C5-F6 76°,0.00
2,C3-C4-C5-F6 -37°,4.33

**O=C(O)C/C=C(\O)Cc1ccncc1**

conformer,shape,ΔE (kJ/mol)
1,O1-C2-O3-H15 -1°; O1-C2-C4-C5 71°; C2-C4-C5-C6 -66°; C5-C6-O7-H19 25°; C5-C6-C8-C9 -110°; hydrogen bond O7-H···O1 1.83 Å,0.00
2,O1-C2-O3-H15 -3°; O1-C2-C4-C5 102°; C2-C4-C5-C6 79°; C5-C6-O7-H19 -26°; C5-C6-C8-C9 112°,8.02
3,O1-C2-O3-H15 -3°; O1-C2-C4-C5 102°; C2-C4-C5-C6 79°; C5-C6-O7-H19 -26°; C5-C6-C8-C9 112°,8.09
4,O1-C2-O3-H15 -2°; O1-C2-C4-C5 103°; C2-C4-C5-C6 79°; C5-C6-O7-H19 -25°; C5-C6-C8-C9 -4°,8.23

**CC[C@@H]1C[C@@H]1/C=C\C(N)=O**

conformer,shape,ΔE (kJ/mol)
1,C1-C2-C3-C4 151°; C4-C5-C6-C7 148°; C6-C7-C8-N9 -178°; C7-C8-N9-H22 -174°,0.00
2,C1-C2-C3-C4 -88°; C4-C5-C6-C7 148°; C6-C7-C8-N9 178°; C7-C8-N9-H22 -6°,1.68
3,C1-C2-C3-C4 153°; C4-C5-C6-C7 173°; C6-C7-C8-N9 27°; C7-C8-N9-H22 170°,5.89
4,C1-C2-C3-C4 150°; C4-C5-C6-C7 136°; C6-C7-C8-N9 -36°; C7-C8-N9-H22 -169°,7.91
5,C1-C2-C3-C4 -87°; C4-C5-C6-C7 -175°; C6-C7-C8-N9 20°; C7-C8-N9-H22 169°,8.36

**CC[C@@H]1C[C@H]1/C=C\C(N)=O**

conformer,shape,ΔE (kJ/mol)
1,C1-C2-C3-C4 149°; C4-C5-C6-C7 -153°; C6-C7-C8-N9 174°; C7-C8-N9-H22 -173°,0.00
2,C1-C2-C3-C4 -84°; C4-C5-C6-C7 -147°; C6-C7-C8-N9 179°; C7-C8-N9-H22 -179°,1.59
3,C1-C2-C3-C4 153°; C4-C5-C6-C7 -139°; C6-C7-C8-N9 35°; C7-C8-N9-H22 21°,8.88
4,C1-C2-C3-C4 -84°; C4-C5-C6-C7 -156°; C6-C7-C8-N9 -34°; C7-C8-N9-H22 -169°,9.81

**CC#C[C@@H]1CCC=C1OC(C)=O**

conformer,shape,ΔE (kJ/mol)
1,C7-C8-O9-C10 129°; C8-O9-C10-C11 172°,0.00
2,C7-C8-O9-C10 128°; C8-O9-C10-C11 175°,1.82
3,C7-C8-O9-C10 129°; C8-O9-C10-C11 175°,1.88
4,C7-C8-O9-C10 -11°; C8-O9-C10-C11 -180°,3.21
5,C7-C8-O9-C10 -1°; C8-O9-C10-C11 -178°,3.26